## Reaction thermochemistry, computed (gas phase, 298.15 K, ±0.03 eV)

reaction	heat of reaction (eV)
NCC=CCC(=O)O + C -> C=CCC(=O)O + CCN	0.262
NCC=CCC(=O)O + C=CC=C -> NCC1CC=CCC1CC(=O)O	-1.639
NCC=CCc1ccccc1 + ClCl -> NCC=CC(Cl)c1ccccc1 + Cl	-1.262
NCC=CCc1ccccc1 + O[N+](=O)[O-] -> NCC=CCc1cccc([N+](=O)[O-])c1 + O	-1.338
NCC=CCl + O -> NCCC(O)Cl	-0.799
NCC=CCl + Cl -> NCCC(Cl)Cl	-0.622